Calculated positions (Å) and forces (eV/Å, ±0.009), distorted molecules. Atoms in the order of the SMILES, hydrogens last

CC(=O)NC[C@@H](O)C(C)C

Energy above the relaxed shape: 4.92 eV

atom x y z Fx Fy Fz
C1 0.56 1.31 -3.85 0.88 -3.52 6.27
C2 0.34 1.28 -2.34 -1.57 -1.32 -1.90
O3 0.70 2.19 -1.62 0.32 -0.05 0.68
N4 -0.37 0.20 -1.98 -0.71 -1.07 4.11
C5 -0.86 -0.07 -0.52 1.98 6.20 -0.41
C6 0.24 -0.39 0.49 2.33 0.43 -4.39
O7 0.92 0.72 0.84 1.18 3.76 0.86
C8 -0.10 -1.12 1.66 -5.69 0.87 2.03
C9 0.99 -1.43 2.59 -4.47 3.67 3.06
C10 -1.22 -0.26 2.42 -4.75 -11.49 -0.67
H11 0.25 0.56 -4.40 -1.63 -4.14 -2.26
H12 0.13 2.08 -4.11 -3.95 7.97 -2.98
H13 1.52 1.39 -3.87 5.68 0.73 -0.96
H14 -0.73 -0.50 -2.60 0.34 0.11 -0.81
H15 -1.55 -0.80 -0.51 -2.73 -2.37 -0.45
H16 -1.29 1.02 -0.20 0.55 -2.81 -0.57
H17 1.00 -0.92 -0.08 -0.20 -1.23 -0.31
H18 0.95 1.38 0.12 -0.05 -0.49 0.40
H19 -0.71 -1.91 1.22 0.56 -1.06 0.77
H20 0.63 -2.02 3.39 -0.26 -0.14 1.19
H21 1.50 -1.97 2.05 6.29 -5.63 -4.81
H22 1.51 -0.54 2.83 0.44 0.75 0.71
H23 -2.22 -0.22 1.86 1.39 0.14 0.52
H24 -1.55 -0.89 3.47 0.98 1.69 -2.82
H25 -0.94 0.57 2.69 3.09 9.00 2.73

C=C[C@@H](N/C=C/CN)c1ccccc1

Energy above the relaxed shape: 6.99 eV

atom x y z Fx Fy Fz
C1 0.54 -2.07 1.76 -0.70 6.29 -5.86
C2 -0.25 -0.92 1.73 7.35 -4.82 -7.56
C3 -0.35 0.00 0.47 -1.78 -2.66 1.15
N4 0.50 -0.47 -0.56 2.61 2.06 -4.12
C5 1.91 0.08 -0.58 -4.72 0.11 7.48
C6 2.47 0.65 0.53 0.99 -1.73 -5.21
C7 3.86 1.13 0.54 1.47 -3.99 -4.78
N8 4.39 1.33 -0.96 -3.80 -4.10 3.22
C9 -1.80 -0.17 -0.07 2.12 5.78 0.33
C10 -2.28 -1.33 -0.34 -8.22 4.44 -2.99
C11 -3.72 -1.28 -0.86 3.98 -6.40 0.41
C12 -4.47 -0.30 -1.19 7.37 7.08 2.92
C13 -3.79 1.06 -0.94 2.67 -13.07 -0.51
C14 -2.58 1.05 -0.45 4.63 -0.49 2.42
H15 1.21 -2.18 0.83 -1.16 -0.23 1.76
H16 0.56 -2.72 2.49 0.13 -3.20 3.87
H17 -0.83 -0.67 2.40 -5.84 2.36 7.12
H18 -0.15 0.96 0.90 0.11 1.27 -0.49
H19 0.13 -0.24 -1.60 0.69 -0.70 3.34
H20 2.27 0.14 -1.47 2.73 -0.09 -5.63
H21 1.96 0.66 1.38 -1.97 -0.02 3.55
H22 4.56 0.43 1.04 -0.44 0.41 -0.34
H23 3.87 2.00 0.98 0.47 4.94 2.77
H24 5.25 1.66 -0.92 4.81 1.61 0.37
H25 3.85 2.02 -1.36 -1.78 1.96 -1.09
H26 -1.90 -2.15 -0.13 3.34 -7.19 1.67
H27 -4.08 -2.27 -1.15 -0.10 -0.05 0.41
H28 -5.33 -0.33 -1.54 -7.54 -0.52 -3.03
H29 -4.23 1.82 -0.94 -6.82 11.33 -0.79
H30 -2.06 1.98 -0.15 -0.59 -0.37 -0.37

C[Si](C)(C)/C=N/OC(=O)CC(=O)O

Energy above the relaxed shape: 1.38 eV

atom x y z Fx Fy Fz
C1 -0.57 1.02 1.55 -2.38 2.64 1.16
Si2 -1.57 -0.34 0.76 -0.94 -0.33 2.79
C3 -3.36 0.12 0.49 1.03 0.19 -3.47
C4 -1.55 -1.91 1.88 -0.06 3.12 1.14
C5 -0.77 -0.76 -0.80 1.11 0.34 -2.11
N6 0.27 -0.10 -1.15 -0.03 -0.60 0.30
O7 0.84 -0.62 -2.38 -1.30 -0.30 0.53
C8 1.99 -0.04 -2.72 1.14 -0.50 -3.25
O9 2.49 -0.35 -3.80 -0.92 0.58 2.27
C10 2.56 0.97 -1.80 -0.74 1.46 -0.47
C11 2.91 0.32 -0.54 2.67 -1.89 4.78
O12 3.16 -0.87 -0.28 -1.16 3.46 -1.40
O13 3.16 1.30 0.50 -2.58 1.01 -5.61
H14 -1.15 1.39 2.56 1.64 -1.21 -2.13
H15 -0.65 1.97 0.92 0.43 -1.39 0.67
H16 0.47 0.76 1.73 0.13 0.09 0.20
H17 -3.93 0.40 1.30 -1.02 0.36 2.11
H18 -3.36 1.03 -0.18 -0.08 -0.72 0.43
H19 -3.91 -0.66 -0.09 0.40 0.41 0.45
H20 -2.04 -2.66 1.35 -0.58 -1.59 -0.45
H21 -0.51 -2.08 2.10 0.58 -0.72 0.00
H22 -2.04 -1.68 2.88 0.34 -0.35 -1.40
H23 -1.14 -1.50 -1.50 0.01 -0.46 -0.07
H24 3.45 1.41 -2.28 -0.29 -0.28 0.34
H25 1.82 1.80 -1.62 0.86 -0.92 -0.10
H26 3.53 0.89 1.20 1.73 -2.40 3.28

C=C[C@@H]1N[C@@H]1C#CC

Energy above the relaxed shape: 0.18 eV

atom x y z Fx Fy Fz
C1 -1.70 1.54 -1.84 -2.21 0.01 -0.85
C2 -0.89 1.19 -0.86 -1.68 0.14 1.10
C3 -1.43 0.75 0.44 0.56 -0.83 0.39
N4 -0.67 1.15 1.63 0.22 -0.16 0.02
C5 -0.65 -0.29 1.25 -1.07 0.87 -0.02
C6 0.57 -0.83 0.76 -0.11 0.08 0.20
C7 1.60 -1.30 0.35 0.43 -0.14 -0.57
C8 2.82 -1.85 -0.21 0.25 -0.69 1.12
H9 -2.84 1.45 -1.73 1.72 0.13 -0.16
H10 -1.34 1.91 -2.79 -0.02 -0.03 0.10
H11 0.13 1.34 -0.93 1.75 0.00 -0.08
H12 -2.52 0.68 0.54 0.21 0.06 -0.13
H13 -1.27 1.28 2.44 -0.03 -0.01 -0.17
H14 -1.27 -0.94 1.86 0.15 -0.02 -0.09
H15 3.12 -1.40 -1.14 -0.03 0.32 -0.54
H16 2.72 -2.93 -0.36 -0.03 0.23 -0.12
H17 3.64 -1.73 0.50 -0.10 0.03 -0.19